Geometry (computed, gas phase, Å, at the energy minimum)

CCOc1nc(N(C)[C@@H]2C[C@H]3CCNC[C@@H]3C2)c(S)s1, C14H23N3OS2:

43
CCOc1nc(N(C)[C@@H]2C[C@H]3CCNC[C@@H]3C2)c(S)s1 C14H23N3OS2
H 2.7844 -3.1311 2.8329
N 0.2124 3.8908 0.3788
H 2.1157 -0.6478 1.1720
C 2.7289 -1.1889 1.8888
H 3.7402 -1.2652 1.4898
H 0.2943 0.6885 0.4557
C 0.3907 0.0419 -1.5783
C -1.1045 -2.6737 -2.0328
H 0.9615 -0.8446 -1.3073
H 1.3550 2.6521 1.5796
H -2.1827 0.5863 -0.0151
H -0.0143 -2.7722 -2.0210
C 1.4346 3.1189 0.5932
H -1.4326 -2.5133 -3.0590
S -1.7155 -2.1279 2.6634
H -0.6108 2.4772 -1.8078
S -4.0631 -1.5517 0.8212
C 1.6931 2.0219 -0.4465
C -2.3548 -1.8052 1.0863
H -1.4054 -0.2688 -2.7710
H 2.5815 1.4480 -0.1700
O 0.8781 -2.5271 2.7512
C 2.1760 -2.5751 2.1253
H -1.1780 2.5657 1.1785
H 2.2702 3.8171 0.6373
H -2.7310 1.2421 -1.5539
H 2.0938 -3.1353 1.1957
C 0.4604 1.1445 -0.5311
H 0.3236 4.4647 -0.4481
C -1.3534 -1.7973 0.1626
H -1.8243 3.6939 -0.0070
H 2.7680 -0.6293 2.8217
H -1.5376 -3.6032 -1.6684
N -0.0799 -2.0690 0.6625
C -0.7780 1.9789 -0.8429
C -1.1330 -0.2596 -1.7147
C -0.1392 -2.2520 1.9363
H 1.8878 2.4750 -1.4243
N -1.5836 -1.5684 -1.2087
H -3.8806 -1.4776 -0.5081
H 0.7771 0.4180 -2.5293
C -1.8508 0.9101 -1.0047
C -0.9739 3.0488 0.2171

Rotational constants (GHz): 0.339, 0.244, 0.193

C=C/C=C/C=C/C=C/N, C8H11N:

20
C=C/C=C/C=C/C=C/N C8H11N
C 0.4202 0.5010 1.1107
H -3.4601 -2.3242 -3.8596
C 1.5385 1.1224 1.5413
H -1.8840 -2.0161 -4.3152
C -1.1123 -1.1149 -1.9741
H 0.8829 1.4609 3.5733
H 3.6584 2.4014 2.6663
H -0.3128 -0.9957 -2.6982
N -2.4971 -2.3101 -3.5734
C -2.2542 -1.7262 -2.3400
C 2.8171 2.2347 3.3260
C -0.8954 -0.6131 -0.6423
H 1.0486 0.1442 -0.9293
H -1.7047 -0.7466 0.0701
C 0.2317 0.0056 -0.2279
C 1.7113 1.6141 2.8902
H -3.0539 -1.8510 -1.6204
H 2.9024 2.5863 4.3431
H -0.3994 0.3580 1.8091
H 2.3628 1.2693 0.8503

Rotational constants (GHz): 17.654, 0.391, 0.382

O=CCc1cccc2c(Sc3cccnn3)cc(CCO)c(F)c12, C18H15FN2O2S:

39
O=CCc1cccc2c(Sc3cccnn3)cc(CCO)c(F)c12 C18H15FN2O2S
H -1.3206 3.3398 -1.5753
C -2.3448 -4.1040 -0.2651
C -2.3633 0.8166 1.9944
C -0.4025 -0.0755 0.9011
H 4.7798 1.2112 -2.0128
F 0.6076 2.0572 -1.8756
H 2.3965 -1.6791 -0.2030
H 3.2211 -0.6272 -2.2441
H -1.4510 -1.0387 2.5193
C 3.9214 1.1897 -1.3435
H 0.1249 5.1755 -0.7223
H 2.4872 0.8412 -2.8979
H -3.3075 -5.9297 0.3923
C -0.6485 -3.4682 1.2427
H 4.2386 0.7247 -0.4045
C -2.5494 -5.1860 0.5908
C -1.4299 -0.1762 1.8692
N -1.8416 -5.3866 1.6970
H 2.8885 2.6021 -0.4552
C -1.3558 -3.2077 0.0635
N -0.8891 -4.5171 2.0284
C -1.3110 2.1146 0.2265
O 3.5541 2.5375 -1.1469
C -1.2151 3.4313 -0.4929
C -2.2830 1.9672 1.1882
C 0.6126 -1.0744 0.7751
S 0.6731 -2.4729 1.8566
C 0.0743 4.1807 -0.2467
C 1.6619 0.1681 -1.0364
H -3.1444 0.7363 2.7366
H -2.9906 2.7709 1.3446
H -2.0268 4.0855 -0.1642
H -2.9445 -3.9839 -1.1556
H -1.1281 -2.3485 -0.5495
C 2.8120 0.3502 -1.9823
O 1.0000 3.7682 0.4073
C 1.6216 -0.9260 -0.1429
C 0.6451 1.0787 -0.9516
C -0.3727 1.0548 0.0349

Rotational constants (GHz): 0.397, 0.147, 0.122

C[C@@H](CCc1ccccc1)P(=O)(O)O, C10H15O3P:

29
C[C@@H](CCc1ccccc1)P(=O)(O)O C10H15O3P
H -0.1033 0.8602 -1.9989
C -1.7699 -1.1618 -1.9666
C 2.4436 0.8740 -0.4743
H -4.1670 0.7324 0.5911
H -2.1104 -2.1672 -1.7303
H 2.4236 1.4299 -1.4041
H 4.4893 -1.1396 1.3282
H 0.3882 2.6561 -0.4139
O -2.0025 0.1539 1.8913
C 2.5121 -0.5362 1.9124
H 0.5199 0.2195 2.2258
C 3.5741 0.1395 -0.1354
H -2.6077 -0.6028 -2.3812
H -1.5792 1.5733 -1.3788
O -3.6521 0.2531 -0.0644
H -0.5173 1.8480 0.8601
H -0.3543 -1.0240 -0.3484
H 4.4265 0.1242 -0.8003
P -2.3865 -0.4411 0.6080
O -2.7917 -1.9774 0.7466
H -2.7795 -2.2352 1.6729
C 0.0991 1.6794 -0.0214
H -0.9959 -1.2307 -2.7300
C -0.7186 0.9604 -1.1009
C 1.3342 0.9129 0.3721
C 3.6106 -0.5697 1.0612
C 1.3809 0.1994 1.5699
C -1.2008 -0.4490 -0.7365
H 2.5345 -1.0815 2.8457

Rotational constants (GHz): 1.173, 0.363, 0.336